# Electron affinities of radicals (calculated, isolated molecules, 298.15 K, machine-learned potential, ±1.8 kJ/mol)

radical,anion,electron affinity (kJ/mol)
[NH]C(=O)COC=O,[NH-]C(=O)COC=O,309
NC(=O)[CH]OC=O,NC(=O)[CH-]OC=O,177